# Calculated proton affinities (gas phase, 298.15 K, from a machine-learned potential, ±0.5 kcal/mol)

## C#CCC(C)CC#N

| ion formed | atom | proton affinity (kcal/mol) |
| --- | --- | --- |
| C#CCC(C)CC#[NH+] | N | 192.6 |

## C#CCC(C)CC(=O)O

| ion formed | atom | proton affinity (kcal/mol) |
| --- | --- | --- |
| C#CCC(C)CC(O)=[OH+] | O | 200.3 |

## C#CCC(C)CC(=O)OC

| ion formed | atom | proton affinity (kcal/mol) |
| --- | --- | --- |
| C#CCC(C)CC(=[OH+])OC | O | 207.2 |
| C#CCC(C)CC(=O)[OH+]C | O | 188.9 |

## C#CCC(C)CC(C)=O

| ion formed | atom | proton affinity (kcal/mol) |
| --- | --- | --- |
| C#CCC(C)CC(C)=[OH+] | O | 205.1 |